# Conformers, calculated (gas phase, atoms numbered as in the SMILES, hydrogens last, machine-learned potential, ±0.1 kcal/mol)

## C=C[C@@H]1C=C[C@H]([Si](C)(C)C)C=C1

conformer: shape, relative energy (kcal/mol)
- 1: C1-C2-C3-C4 -118°; C5-C6-Si7-C8 -62°, 0.00
- 2: C1-C2-C3-C4 6°; C5-C6-Si7-C8 -61°, 0.72

## C=C[C@@H]1C=C[C@@H]([Si](C)(C)C)C=C1

- 1: C1-C2-C3-C4 -119°; C5-C6-Si7-C8 -59°, 0.00
- 2: C1-C2-C3-C4 14°; C5-C6-Si7-C8 -59°, 0.84

## C=C[C@H]1COC(=O)[C@@H]1C1CCC1

- 1: C1-C2-C3-C4 124°; C6-C8-C9-C10 60°, 0.00
- 2: C1-C2-C3-C4 113°; C6-C8-C9-C10 -62°, 0.74
- 3: C1-C2-C3-C4 -116°; C6-C8-C9-C10 61°, 1.22
- 4: C1-C2-C3-C4 4°; C6-C8-C9-C10 170°, 1.40
- 5: C1-C2-C3-C4 6°; C6-C8-C9-C10 60°, 1.50

## CC(C)(C)c1cccc(C(=O)CC=O)c1

- 1: C1-C2-C5-C6 2°; C8-C9-C10-O11 9°; C9-C10-C12-C13 -81°; C10-C12-C13-O14 115°, 0.00
- 2: C1-C2-C5-C6 -59°; C8-C9-C10-O11 170°; C9-C10-C12-C13 84°; C10-C12-C13-O14 -118°, 0.35
- 3: C1-C2-C5-C6 -1°; C8-C9-C10-O11 179°; C9-C10-C12-C13 -180°; C10-C12-C13-O14 -127°, 0.84
- 4: C1-C2-C5-C6 179°; C8-C9-C10-O11 0°; C9-C10-C12-C13 -180°; C10-C12-C13-O14 127°, 1.00